Geometry, computed (gas phase, Å, at the energy minimum):

32
C13H14N2O3
H -2.72 0.89 4.14
H 3.45 0.33 0.66
N -1.60 0.53 -0.17
C -2.03 -0.75 0.16
H -2.60 -2.25 1.48
O 5.07 -1.39 0.32
H -1.22 1.01 0.63
N 4.28 -1.95 -0.43
H 1.28 1.47 0.24
H -3.32 1.12 2.41
C 0.59 -0.02 -1.15
C 2.11 -1.86 -1.56
O -1.24 0.71 2.62
C 1.51 0.54 -0.27
H 2.36 -2.79 -2.05
C 3.00 -1.28 -0.68
H -1.03 4.13 -1.55
H -1.55 -1.20 3.47
H -1.91 2.99 -0.39
O 4.48 -3.02 -0.98
C -0.59 2.09 -1.76
H 0.10 2.25 -2.58
C -1.21 3.12 -1.20
C -2.60 0.67 3.08
C 0.90 -1.21 -1.79
H -2.27 -1.37 -0.69
H -1.27 0.12 -2.16
C -0.76 0.65 -1.35
C -1.92 -0.56 2.67
H 0.18 -1.65 -2.48
C 2.73 -0.09 -0.02
C -2.20 -1.25 1.39

Structure: C=C[C@H](N/C=C\[C@@H]1CO1)c1ccc([N+](=O)[O-])cc1

23
C7H10O5S
H -1.09 -2.48 3.00
S 1.34 0.52 -2.54
H 0.73 -1.69 -1.99
O -1.03 -0.67 -0.50
C -0.49 0.43 -0.51
C -0.07 1.16 0.67
H 2.00 -1.57 -3.24
H -0.40 1.04 3.75
C -0.40 0.76 1.92
O 1.53 1.22 -3.78
H 0.53 2.05 0.56
C -0.66 -1.49 3.07
H -0.07 2.17 -1.78
C 1.05 -1.18 -2.89
O -1.53 -0.51 3.66
H 0.37 -1.42 3.36
C -1.24 -0.42 2.25
H -0.99 0.85 -2.56
H 0.30 -1.25 -3.67
O 2.33 0.61 -1.50
O 0.04 1.44 2.98
C -0.20 1.09 -1.85
H -2.06 -0.65 1.59

Structure: CS(=O)(=O)CC(=O)/C=C(/O)[C@H]1CO1

23
C7H10O5S
C -0.04 1.40 -1.53
S 1.74 1.50 -1.37
H -2.57 -1.90 2.63
O -0.63 -0.88 -1.68
O -1.55 -2.19 0.32
H 3.41 0.20 -2.27
H 2.08 0.44 -3.44
C -0.78 -0.87 3.44
H -0.27 1.47 -2.59
O 2.07 1.17 -0.01
H -1.25 -1.99 -0.61
H -0.85 -1.37 4.40
O 2.14 2.76 -1.92
C -1.79 -1.17 2.41
C -0.58 0.12 -0.95
H 0.20 -0.55 3.12
H -0.92 0.99 1.03
H 1.90 -0.74 -2.10
O -1.84 0.04 3.15
C -1.43 -1.05 0.98
H -0.39 2.29 -1.01
C 2.33 0.21 -2.41
C -0.99 0.11 0.42

Structure: CS(=O)(=O)CC(=O)/C=C(\O)[C@H]1CO1

25
C11H9F2NOS
C -0.51 -1.24 -0.13
C 0.34 -1.36 -4.26
C -0.69 -0.26 -2.33
H -0.19 -1.88 1.89
C 0.52 -2.33 -2.01
C -0.98 -0.23 -0.97
C 0.24 -2.28 -0.66
H -0.79 2.25 2.89
C 0.61 3.00 1.48
F 0.47 4.28 1.92
F -0.24 2.83 0.43
O -0.81 0.10 1.89
H 1.11 -3.14 -2.43
H -1.55 0.60 -0.56
H -1.89 -1.53 1.49
H 0.91 2.23 3.43
H 1.63 2.86 1.12
S 1.83 -0.11 1.95
N 0.57 -1.40 -5.39
C 0.39 0.62 2.14
C -0.86 -1.23 1.33
C 0.05 -1.32 -2.85
H -1.05 0.52 -2.98
C 0.24 2.05 2.60
H 0.63 -3.05 -0.00

Structure: N#Cc1ccc(COC(=S)CC(F)F)cc1

22
C10H7F3N2
N 1.52 -4.68 -1.97
H -0.19 3.47 -0.20
C 1.06 -2.30 -1.04
N -0.53 2.52 -0.23
H -0.26 0.68 -1.96
F -2.17 0.48 2.27
F -3.28 2.01 1.23
C 1.17 -0.72 0.77
C 0.46 -1.34 -1.85
H 0.19 -1.59 -2.86
C -2.19 1.23 1.16
C 0.57 0.24 -0.04
C 0.22 -0.07 -1.35
H 1.20 2.04 1.00
C 0.34 1.61 0.52
C 1.32 -3.62 -1.55
H 1.45 -0.48 1.79
H -0.90 2.77 1.92
F -2.34 0.42 0.12
C -0.95 2.08 1.09
H 1.89 -2.74 0.90
C 1.42 -1.99 0.28

Structure: N#Cc1ccc([C@H]2N[C@H]2C(F)(F)F)cc1

22
C10H7F3N2
H 1.54 -1.04 -1.43
H 0.88 3.23 0.97
C -2.63 -2.35 -0.02
C -0.37 -1.22 0.45
N 3.35 4.29 -1.23
C 1.39 -0.10 -0.91
C 2.14 1.01 -1.26
N -1.14 -1.18 1.70
F -2.79 -2.36 -1.34
C 0.44 -0.02 0.11
F -3.85 -2.37 0.53
C 1.95 2.21 -0.59
H -0.45 1.23 1.60
C 0.26 1.18 0.79
H 2.87 0.95 -2.06
C 2.73 3.36 -0.94
F -2.02 -3.49 0.33
C 1.01 2.30 0.44
C -1.85 -1.15 0.43
H -2.34 -0.21 0.18
H -1.18 -2.11 2.10
H 0.06 -2.17 0.16

Structure: N#Cc1ccc([C@H]2N[C@@H]2C(F)(F)F)cc1